Relaxed molecules: calculated positions (Å); atoms in the order of the SMILES, hydrogens last

Positions:
C1 -0.771 -1.504 1.849
S2 -1.174 -2.579 0.497
O3 -2.147 -3.526 0.985
O4 0.071 -3.055 -0.066
Si5 -2.151 -1.355 -1.064
C6 -0.814 -0.510 -2.063
C7 0.059 0.360 -1.203
C8 1.311 -0.092 -0.777
C9 2.101 0.688 0.056
C10 1.623 1.924 0.460
N11 2.451 2.754 1.343
O12 3.525 2.299 1.704
O13 2.011 3.848 1.664
C14 0.387 2.406 0.054
C15 -0.390 1.613 -0.778
H16 -0.269 -2.141 2.578
H17 -1.689 -1.100 2.265
H18 -0.102 -0.721 1.504
H19 -3.025 -0.391 -0.370
H20 -2.915 -2.344 -1.838
H21 -1.297 0.078 -2.846
H22 -0.224 -1.290 -2.547
H23 1.655 -1.070 -1.082
H24 3.070 0.353 0.393
H25 0.058 3.377 0.387
H26 -1.355 1.976 -1.103

Bonds of each atom but hydrogen, with their lengths:
C1: S2 1.774, H16 1.091, H17 1.086, H18 1.086
S2: C1 1.774, O3 1.443, O4 1.447, Si5 2.211
O3: S2 1.443
O4: S2 1.447
Si5: S2 2.211, C6 1.871, H19 1.475, H20 1.470
C6: Si5 1.871, C7 1.503, H21 1.092, H22 1.091
C7: C6 1.503, C8 1.398, C15 1.397
C8: C7 1.398, C9 1.388, H23 1.081
C9: C8 1.388, C10 1.385, H24 1.079
C10: C9 1.385, N11 1.468, C14 1.387
N11: C10 1.468, O12 1.221, O13 1.222
O12: N11 1.221
O13: N11 1.222
C14: C10 1.387, C15 1.387, H25 1.078
C15: C7 1.397, C14 1.387, H26 1.081

Double bonds: S2=O3, S2=O4, N11=O12
Aromatic bonds: C7:C8, C7:C15, C8:C9, C9:C10, C10:C14, C14:C15

SMILES: CS(=O)(=O)[SiH2]Cc1ccc([N+](=O)[O-])cc1

---

Positions:
N1 0.368 0.634 1.970
C2 -0.205 0.815 0.636
C3 0.470 -0.177 -0.304
O4 0.431 -1.468 0.262
C5 -0.276 -0.250 -1.628
O6 -1.474 -0.911 -1.496
Cl7 0.788 -1.051 -2.859
H8 1.259 1.107 2.048
H9 -0.237 1.014 2.682
H10 -1.267 0.576 0.687
H11 -0.099 1.828 0.239
H12 1.502 0.131 -0.493
H13 0.506 -1.319 1.216
H14 -0.473 0.738 -2.034
H15 -1.292 -1.669 -0.924

Bonds of each atom but hydrogen, with their lengths:
N1: C2 1.463, H8 1.012, H9 1.009
C2: N1 1.463, C3 1.524, H10 1.090, H11 1.093
C3: C2 1.524, O4 1.410, C5 1.521, H12 1.093
O4: C3 1.410, H13 0.968
C5: C3 1.521, O6 1.375, Cl7 1.814, H14 1.086
O6: C5 1.375, H15 0.967
Cl7: C5 1.814

C3 [C@@H]: H12, O4, C5 clockwise seen from C2
C5 [C@H]: H14, O6, Cl7 anticlockwise seen from C3

SMILES: NC[C@@H](O)[C@H](O)Cl